**Computed geometry and vibrations of C=C[C@H](P(C)C)[S@](C)=O, C6H13OPS (isolated molecules, Å, at the energy minimum)**

Vibrational wavenumbers, cm⁻¹: 55, 59, 87, 146, 169, 189, 204, 210, 231, 251, 259, 284, 311, 353, 377, 418, 596, 689, 696, 727, 731, 815, 841, 887, 914, 940, 949, 959, 976, 979, 1023, 1099, 1131, 1151, 1219, 1315, 1322, 1328, 1331, 1455, 1458, 1462, 1467, 1470, 1472, 1485, 1679, 3024, 3026, 3027, 3045, 3110, 3112, 3137, 3143, 3151, 3152, 3156, 3162, 3240
Zero-point energy: 112.4 kcal/mol
Entropy at 298.15 K (vibrations below 60 cm^-1 counted as 60): 460.7 J/(mol K)
Rotational constants (GHz): 1.442, 1.028, 0.673

22
C=C[C@H](P(C)C)[S@](C)=O C6H13OPS
C 0.4520 -0.3303 -2.4844
C 0.8769 0.2679 -1.3708
C 0.3488 -0.0288 -0.0085
P -0.2758 1.5307 0.8211
C -1.4379 0.7990 2.0343
C -1.4934 2.0240 -0.4644
S 1.7120 -0.6797 1.0214
C 1.7710 -2.3138 0.2787
O 1.1797 -0.8770 2.3928
H -0.3172 -1.0910 -2.4553
H 0.8580 -0.0674 -3.4501
H 1.6478 1.0295 -1.4309
H -0.4376 -0.7901 -0.0367
H -2.0135 1.6076 2.4847
H -0.8721 0.2851 2.8068
H -2.1259 0.0972 1.5598
H -0.9879 2.4267 -1.3394
H -2.1268 1.1900 -0.7715
H -2.1234 2.8075 -0.0430
H 2.5497 -2.8630 0.8016
H 0.8062 -2.7939 0.4330
H 2.0094 -2.2299 -0.7790